Distorted molecules, calculated positions (Å) and forces (eV/Å, ±0.009). Atoms in the order of the SMILES, hydrogens last

CC(C)(C)/C=C/[C@H](C=O)CF

Energy above the relaxed shape: 5.390 eV

C1: at (2.288, 0.879, 1.129); force (3.677, 1.609, -4.826)
C2: at (0.818, 0.895, 1.002); force (1.669, 5.182, 0.542)
C3: at (0.324, 1.092, 2.446); force (4.757, -1.355, 0.468)
C4: at (0.423, 2.122, 0.111); force (-2.232, 3.203, 8.961)
C5: at (0.403, -0.304, 0.388); force (3.594, -0.786, 6.284)
C6: at (-0.498, -0.308, -0.437); force (-5.689, -2.544, -10.616)
C7: at (-0.925, -1.686, -1.234); force (-3.081, -0.725, 4.629)
C8: at (-0.439, -2.009, -2.535); force (2.468, 2.452, -6.141)
O9: at (-0.976, -1.978, -3.699); force (0.647, -0.650, 4.340)
C10: at (-2.461, -1.786, -1.252); force (-2.653, 0.863, -4.270)
F11: at (-3.079, -1.683, -0.043); force (0.502, -0.594, 0.452)
H12: at (2.847, 0.695, -0.071); force (-1.690, 0.994, 2.941)
H13: at (2.746, 0.016, 1.495); force (0.341, -1.297, 1.651)
H14: at (2.747, 1.849, 1.493); force (-0.582, -1.346, -0.203)
H15: at (0.823, 1.928, 3.011); force (-0.761, -0.465, -1.007)
H16: at (-0.671, 1.102, 2.428); force (-4.102, 0.251, 0.569)
H17: at (0.728, 0.177, 2.968); force (-0.877, 0.694, -0.124)
H18: at (-0.665, 2.268, 0.337); force (0.573, -0.284, -1.372)
H19: at (0.752, 3.217, 0.667); force (-0.153, -3.062, -1.420)
H20: at (0.765, 2.134, -0.797); force (1.451, -0.111, -5.178)
H21: at (0.737, -1.084, 1.033); force (0.103, -1.517, -0.486)
H22: at (-0.791, 0.552, -1.134); force (0.197, -1.065, 1.694)
H23: at (-0.617, -2.620, -0.606); force (-0.116, 1.619, -0.593)
H24: at (0.694, -1.944, -2.583); force (-0.763, -0.823, 0.219)
H25: at (-3.043, -0.814, -1.918); force (2.143, -2.842, 1.548)
H26: at (-2.775, -2.813, -1.874); force (0.577, 2.601, 1.938)

C=C(C)CC(=S)OCc1cccs1

Energy above the relaxed shape: 0.386 eV

C1: at (-2.241, 0.144, -2.376); force (-0.002, 0.001, -0.021)
C2: at (-2.016, 0.313, -1.074); force (-0.006, -0.009, 0.018)
C3: at (-1.976, -0.830, -0.104); force (0.026, 0.026, 0.009)
C4: at (-1.797, 1.691, -0.494); force (-0.018, -0.009, -0.007)
C5: at (-0.507, 1.758, 0.282); force (0.013, -0.002, -0.002)
S6: at (-0.410, 2.026, 1.888); force (-0.003, 0.003, 0.010)
O7: at (0.514, 1.541, -0.546); force (0.016, 0.004, -0.003)
C8: at (1.833, 1.333, 0.003); force (-0.014, -0.002, -0.018)
C9: at (2.002, -0.087, 0.416); force (-0.001, 0.013, 0.021)
C10: at (2.051, -0.593, 1.687); force (0.011, -0.024, -0.131)
C11: at (2.174, -2.008, 1.712); force (-0.345, 3.594, -5.475)
C12: at (2.206, -2.547, 0.458); force (-0.008, 0.101, -0.093)
S13: at (2.096, -1.345, -0.753); force (0.000, -0.011, -0.018)
H14: at (-2.252, 0.982, -3.060); force (0.002, -0.006, 0.003)
H15: at (-2.421, -0.840, -2.788); force (0.001, 0.006, 0.002)
H16: at (-2.228, -1.766, -0.595); force (-0.007, -0.014, -0.009)
H17: at (-0.981, -0.931, 0.338); force (-0.009, 0.004, -0.005)
H18: at (-2.672, -0.664, 0.721); force (-0.005, 0.001, 0.002)
H19: at (-1.756, 2.425, -1.300); force (0.004, 0.004, 0.003)
H20: at (-2.606, 1.953, 0.184); force (-0.002, -0.001, 0.002)
H21: at (1.982, 1.994, 0.853); force (0.008, 0.005, 0.002)
H22: at (2.500, 1.606, -0.810); force (-0.005, -0.003, 0.005)
H23: at (1.988, 0.033, 2.564); force (-0.009, 0.019, 0.021)
H24: at (2.223, -2.525, 2.506); force (0.354, -3.693, 5.670)
H25: at (2.289, -3.585, 0.181); force (0.003, -0.004, 0.010)

O=C[C@H]1C[C@@H]1[SiH3]

Energy above the relaxed shape: 4.249 eV

O1: at (-2.346, -0.984, -2.068); force (4.394, -1.666, 5.960)
C2: at (-1.437, -1.225, -0.998); force (-5.860, 2.773, -8.158)
C3: at (-0.823, -0.102, -0.394); force (-6.013, 3.405, 0.993)
C4: at (-0.390, -0.438, 1.083); force (-5.577, -1.958, 6.722)
C5: at (0.436, -0.316, 0.022); force (10.511, 3.015, -0.366)
Si6: at (1.579, 1.345, 0.278); force (3.673, -5.464, -4.690)
H7: at (-1.012, -2.197, -1.000); force (0.261, -0.968, 0.654)
H8: at (-1.245, 0.980, -0.329); force (0.360, -2.313, -1.235)
H9: at (-0.658, 0.390, 1.984); force (1.010, -2.178, -2.848)
H10: at (-0.790, -1.512, 1.408); force (1.057, 2.390, -0.535)
H11: at (0.986, -1.134, -0.355); force (0.636, -0.797, -0.275)
H12: at (0.849, 2.356, 0.590); force (-3.080, 3.943, 1.885)
H13: at (2.118, 1.717, -1.220); force (-0.589, -0.407, 1.785)
H14: at (2.846, 1.026, 1.032); force (-0.785, 0.225, 0.109)

NCSSCc1ccccc1

Energy above the relaxed shape: 1.035 eV

N1: at (-1.910, -2.226, 0.479); force (-0.011, 0.018, 0.007)
C2: at (-0.930, -1.992, -0.536); force (-0.041, -0.020, -0.022)
S3: at (-1.489, -1.045, -2.030); force (-0.015, -0.017, -0.004)
S4: at (-2.320, 0.618, -1.220); force (0.007, 0.005, 0.020)
C5: at (-0.914, 1.783, -1.098); force (-0.043, 0.023, -0.019)
C6: at (0.200, 1.258, -0.252); force (-0.050, 0.062, -0.388)
C7: at (1.356, 0.755, -0.843); force (0.448, 0.140, -3.999)
C8: at (2.360, 0.188, -0.063); force (0.118, -0.034, -0.362)
C9: at (2.217, 0.122, 1.317); force (-0.069, 0.044, 0.032)
C10: at (1.070, 0.636, 1.918); force (-0.018, -0.002, 0.011)
C11: at (0.069, 1.199, 1.138); force (0.115, -0.059, 0.003)
H12: at (-2.731, -2.676, 0.094); force (0.020, 0.007, 0.007)
H13: at (-2.208, -1.345, 0.879); force (-0.006, -0.018, -0.009)
H14: at (-0.594, -2.935, -0.966); force (0.007, 0.008, 0.003)
H15: at (-0.077, -1.472, -0.110); force (0.025, 0.012, 0.008)
H16: at (-1.360, 2.681, -0.668); force (-0.008, -0.004, 0.011)
H17: at (-0.573, 2.010, -2.106); force (0.020, -0.010, 0.024)
H18: at (1.493, 0.806, -2.241); force (-0.473, -0.171, 4.722)
H19: at (3.250, -0.205, -0.535); force (-0.004, 0.003, 0.021)
H20: at (2.994, -0.322, 1.925); force (-0.010, 0.009, -0.040)
H21: at (0.956, 0.594, 2.992); force (-0.001, -0.002, -0.004)
H22: at (-0.830, 1.583, 1.604); force (-0.009, 0.005, -0.022)

COCNCC(=O)O

Energy above the relaxed shape: 4.202 eV

C1: at (-0.158, -1.676, -1.550); force (0.443, -5.892, 1.521)
O2: at (-1.152, -1.357, -0.742); force (-5.296, 2.756, 1.753)
C3: at (-1.641, 0.061, -0.863); force (9.132, -0.781, -0.624)
N4: at (-0.345, 0.948, -0.357); force (-16.716, -2.302, 10.304)
C5: at (-0.081, 0.670, 1.100); force (-0.256, -3.525, -4.137)
C6: at (1.221, 1.137, 1.416); force (4.881, 1.107, -3.564)
O7: at (2.042, 1.406, 0.467); force (-2.249, -0.689, 3.820)
O8: at (1.553, 1.175, 2.702); force (-8.135, -1.335, -0.539)
H9: at (0.710, -1.389, -1.152); force (3.866, 1.952, 0.862)
H10: at (-0.015, -2.850, -1.428); force (-0.539, 1.940, -0.440)
H11: at (-0.278, -1.539, -2.531); force (-0.511, 1.107, -3.881)
H12: at (-2.368, 0.233, -0.185); force (-2.480, 0.347, 1.584)
H13: at (-1.639, 0.386, -1.887); force (-1.064, -0.192, -0.410)
H14: at (0.343, 1.045, -0.799); force (12.691, 1.212, -8.709)
H15: at (-0.076, -0.500, 1.173); force (0.118, 1.808, 0.469)
H16: at (-0.783, 1.027, 1.750); force (-2.078, 1.008, 1.441)
H17: at (2.394, 1.308, 2.755); force (8.193, 1.481, 0.549)

CC(=O)CCC(=O)OO

Energy above the relaxed shape: 2.996 eV

C1: at (0.746, -2.343, -1.115); force (-3.575, 2.042, -9.659)
C2: at (0.117, -0.937, -1.073); force (-2.071, -4.426, 6.534)
O3: at (0.114, -0.007, -1.738); force (1.094, 3.783, -4.944)
C4: at (-0.650, -0.757, 0.266); force (-2.974, -2.899, 1.622)
C5: at (-1.130, 0.662, 0.562); force (-2.570, -3.473, -2.270)
C6: at (-0.004, 1.382, 0.791); force (6.339, 7.094, -0.284)
O7: at (1.139, 1.053, 1.024); force (-0.992, -0.390, 0.334)
O8: at (-0.167, 2.868, 0.612); force (-2.603, -3.712, -0.062)
O9: at (0.960, 3.585, 0.868); force (3.232, -0.595, 1.027)
H10: at (0.107, -3.195, -1.029); force (-0.579, -0.095, 0.369)
H11: at (1.470, -2.294, -0.510); force (5.650, -0.144, 4.670)
H12: at (1.167, -2.308, -2.289); force (-0.662, -0.675, 3.082)
H13: at (-0.073, -1.108, 1.172); force (-0.556, -0.087, -1.178)
H14: at (-1.728, -1.460, 0.214); force (3.169, 1.643, 0.095)
H15: at (-1.683, 0.686, 1.454); force (-1.258, -0.094, 0.981)
H16: at (-1.707, 0.930, -0.320); force (-0.049, 0.862, 0.362)
H17: at (1.662, 2.878, 1.138); force (-1.593, 1.168, -0.680)